# Enthalpies of isomers of C11H10O2S, computed (gas phase, 298.15 K, machine-learned potential, ±1 kJ/mol)

isomer: relative enthalpy (kJ/mol)
CC#CCOC(=O)/C=C/c1cccs1: 0.0
CC#CCOC(=O)/C=C\c1cccs1: 17.5